Computed conformers of Cc1cccc([Si](C)(C)CN(C)C(C)C)c1 (gas phase, atoms numbered as in the SMILES, hydrogens last, machine-learned potential, ±0.4 kJ/mol):

conformer	shape	relative energy (kJ/mol)
1	C5-C6-Si7-C8 178°; C6-Si7-C10-N11 81°; Si7-C10-N11-C12 172°; C10-N11-C13-C14 165°	0.0
2	C5-C6-Si7-C8 38°; C6-Si7-C10-N11 50°; Si7-C10-N11-C12 -94°; C10-N11-C13-C14 -71°	1.7
3	C5-C6-Si7-C8 5°; C6-Si7-C10-N11 -68°; Si7-C10-N11-C12 -91°; C10-N11-C13-C14 -73°	1.8
4	C5-C6-Si7-C8 -172°; C6-Si7-C10-N11 -67°; Si7-C10-N11-C12 -92°; C10-N11-C13-C14 -72°	2.5
5	C5-C6-Si7-C8 56°; C6-Si7-C10-N11 -74°; Si7-C10-N11-C12 76°; C10-N11-C13-C14 166°	2.6